## Computed reaction energies (isolated molecules, 298.15 K, machine-learned potential, ±0.6 kcal/mol)

| reaction | type | ΔH (kcal/mol) | ΔG (kcal/mol) | log10 K |
| --- | --- | --- | --- | --- |
| O=COCCCC(=O)O + CO -> COC(=O)CCCOC=O + O | esterification with methanol | -5.3 | -3.3 | 2.4 |
| O=COCCCC(=O)O -> CCCOC=O + O=C=O | loss of carbon dioxide | -6.4 | -17.2 | 12.6 |
| O=Cc1ccncc1S + CN -> CN=Cc1ccncc1S + O | imine formation with methylamine | -5.3 | -5.0 | 3.6 |
| O=Cc1ccncc1S + C#N -> N#CC(O)c1ccncc1S | addition of hydrogen cyanide to the carbonyl group | -10.1 | 0.9 | -0.7 |
| Sc1cc(Cl)on1 + ClCl -> Sc1noc(Cl)c1Cl + Cl | chlorination of the aromatic ring | -24.0 | -23.6 | 17.3 |
| Sc1cc(Cl)on1 + O[N+](=O)[O-] -> O=[N+]([O-])c1c(S)noc1Cl + O | nitration of the aromatic ring with nitric acid | -21.7 | -20.1 | 14.7 |